**Reaction enthalpies from bond strengths (computed, isolated molecules, 298.15 K, bond dissociation enthalpies in kcal/mol, from a machine-learned potential, ±0.5 kcal/mol)**

CCC(=O)CC(C)=O + Cl → CC(=O)CC(=O)C(C)Cl + [H][H]: ΔH 16.0 kcal/mol
  broken: C-H in CCC(=O)CC(C)=O 91.2, Cl-H in Cl 103.0
  formed: C-Cl in CC(=O)CC(=O)C(C)Cl 74.1, H-H in [H][H] 104.1